## Electron affinities of radicals, computed (isolated molecules, 298.15 K, machine-learned potential, ±2 kJ/mol)

{"radical": "CCC1CCCC([O])C1", "anion": "CCC1CCCC([O-])C1", "electron_affinity_kj_per_mol": 190}